# Enthalpies of isomers, computed (isolated molecules, 298.15 K)

## C6H6F3N (±0.009 eV)

isomer: relative enthalpy (eV)
- C=C/C=C/C=N/C(F)(F)F: 0.000
- C=C/C=C\C=N\C(F)(F)F: 0.094
- C=C/C=C/C=N\C(F)(F)F: 0.102
- C=C/C=C\C=N/C(F)(F)F: 0.214

## C13H14N6O4 (±0.014 eV)

- CCO/C(=C(/C=N/c1ccccc1)N(O)c1c[nH]nn1)[N+](=O)[O-]: 0.000
- CCO/C(=C(\C=N\c1ccccc1)N(O)c1c[nH]nn1)[N+](=O)[O-]: 0.045
- CCO/C(=C(\C=N/c1ccccc1)N(O)c1c[nH]nn1)[N+](=O)[O-]: 0.118
- CCO/C(=C(/C=N\c1ccccc1)N(O)c1c[nH]nn1)[N+](=O)[O-]: 0.157

## C7H12O4S (±0.01 eV)

- CS(=O)(=O)[C@@H]1CC[C@@H](C(=O)O)C1: 0.000
- CS(=O)(=O)[C@@H]1CC[C@H](C(=O)O)C1: 0.044

## C15H20N4OS2 (±0.014 eV)

- O=C(N[C@@H]1CCC[C@@H]2NCC[C@@H]21)[C@@H]1C[C@@H]2c3nsnc3[C@@H]2S1: 0.000
- O=C(N[C@@H]1CCC[C@@H]2NCC[C@@H]21)[C@@H]1C[C@H]2c3nsnc3[C@H]2S1: 0.029
- O=C(N[C@@H]1CCC[C@@H]2NCC[C@@H]21)[C@H]1C[C@@H]2c3nsnc3[C@@H]2S1: 0.041

## C8H8O2 (±0.02 eV)

- C#CCC(=C=O)CC(C)=O: 0.000
- C#CCCC(=C=O)[C@@H]1CO1: 1.232

## C10H9NO2 (±0.02 eV)

- N#CCCc1cccc(C(=O)O)c1: 0.000
- CC(=O)OCc1cccc(C#N)c1: 0.429
- CC(=O)COc1cccc(C#N)c1: 1.243
- CC(=O)c1cccc(OCC#N)c1: 1.339
- C#Cc1cccc(NCC(=O)O)c1: 1.747
- C#CCC(=O)Nc1cccc(O)c1: 1.778
- C#CCNc1cccc(C(=O)O)c1: 1.848
- C#Cc1cccc(NC(=O)CO)c1: 1.917
- C#Cc1cccc(OCC(N)=O)c1: 2.031
- C#CCc1ncccc1OC(C)=O: 2.159
- C#CCOc1cccc(C(N)=O)c1: 2.210
- C#CCc1cccc(C[N+](=O)[O-])c1: 4.878

## C8H13NO2 (±0.009 eV)

- NC[C@@H]1C[C@H](C2CC2)C(=O)O1: 0.000
- NC[C@@H]1C[C@@H](C2CC2)C(=O)O1: 0.004

## C8H10NP (±0.02 eV)

- C=CC[P@@H]c1ccncc1: 0.000
- C#Cc1ccc(P(C)C)[nH]1: 0.658